# Calculated conformers (gas phase, atoms numbered as in the SMILES, hydrogens last, ±0.4 kJ/mol)

## C=C[C@@H](OC/C=C/C(=O)O)C(=C)C

conformer,shape,energy above the lowest (kJ/mol)
1,C1-C2-C3-O4 0°; C2-C3-O4-C5 -170°; C3-O4-C5-C6 -173°; O4-C5-C6-C7 5°; C6-C7-C8-O9 -180°,0.0
2,C1-C2-C3-O4 0°; C2-C3-O4-C5 -161°; C3-O4-C5-C6 83°; O4-C5-C6-C7 5°; C6-C7-C8-O9 179°,1.0
3,C1-C2-C3-O4 121°; C2-C3-O4-C5 -74°; C3-O4-C5-C6 175°; O4-C5-C6-C7 -2°; C6-C7-C8-O9 180°,3.7
4,C1-C2-C3-O4 -3°; C2-C3-O4-C5 -171°; C3-O4-C5-C6 177°; O4-C5-C6-C7 133°; C6-C7-C8-O9 0°,3.8
5,C1-C2-C3-O4 -2°; C2-C3-O4-C5 -171°; C3-O4-C5-C6 -174°; O4-C5-C6-C7 -130°; C6-C7-C8-O9 0°,4.0

## C=C[C@@H](OC/C=C/C(=O)O)S(C)(=O)=O

conformer,shape,energy above the lowest (kJ/mol)
1,C1-C2-C3-O4 4°; C2-C3-O4-C5 -146°; C3-O4-C5-C6 83°; O4-C5-C6-C7 125°; C6-C7-C8-O9 180°,0.0
2,C1-C2-C3-O4 132°; C2-C3-O4-C5 -81°; C3-O4-C5-C6 -81°; O4-C5-C6-C7 -6°; C6-C7-C8-O9 0°,2.9
3,C1-C2-C3-O4 160°; C2-C3-O4-C5 -151°; C3-O4-C5-C6 -179°; O4-C5-C6-C7 -131°; C6-C7-C8-O9 0°,3.3
4,C1-C2-C3-O4 157°; C2-C3-O4-C5 -149°; C3-O4-C5-C6 -179°; O4-C5-C6-C7 -129°; C6-C7-C8-O9 -179°,4.2
5,C1-C2-C3-O4 158°; C2-C3-O4-C5 -149°; C3-O4-C5-C6 81°; O4-C5-C6-C7 125°; C6-C7-C8-O9 180°,7.3

## C=C[C@@H](OC/C=C\C(=O)O)c1ccc(C#N)cc1

conformer,shape,energy above the lowest (kJ/mol)
1,C1-C2-C3-O4 125°; C2-C3-O4-C5 -169°; C3-O4-C5-C6 180°; O4-C5-C6-C7 177°; C6-C7-C8-O9 2°,0.0
2,C1-C2-C3-O4 0°; C2-C3-O4-C5 -168°; C3-O4-C5-C6 74°; O4-C5-C6-C7 -163°; C6-C7-C8-O9 -8°,2.1
3,C1-C2-C3-O4 116°; C2-C3-O4-C5 -78°; C3-O4-C5-C6 -82°; O4-C5-C6-C7 127°; C6-C7-C8-O9 -6°,2.4
4,C1-C2-C3-O4 -12°; C2-C3-O4-C5 -80°; C3-O4-C5-C6 180°; O4-C5-C6-C7 -178°; C6-C7-C8-O9 -2°,3.4